Calculated electron affinities of radicals (gas phase, 298.15 K, ±0.4 kcal/mol)

{"radical": "C=C[SiH2][CH]S(C)=O", "anion": "C=C[SiH2][CH-]S(C)=O", "electron_affinity_kcal_per_mol": 50.0}
{"radical": "CC(=O)[CH]C[SiH2]CF", "anion": "CC(=O)[CH-]C[SiH2]CF", "electron_affinity_kcal_per_mol": 47.5}